Calculated reaction enthalpies from bond strengths (gas phase, 298.15 K, bond dissociation enthalpies in kJ/mol, from a machine-learned potential, ±2 kJ/mol):

COC(=O)C1CC(=O)N(CN)C1 + BrBr (bromine) → COC(=O)C1CC(=O)N(Br)C1 + NCBr
Broken: N-C in COC(=O)C1CC(=O)N(CN)C1 379, Br-Br in BrBr (bromine) 192
Formed: N-Br in COC(=O)C1CC(=O)N(Br)C1 226, C-Br in NCBr 285
ΔH = 571 - 511 = 60 kJ/mol